Computed bonds broken and formed (isolated molecules, 298.15 K, bond dissociation enthalpies in kJ/mol, from a machine-learned potential, ±3 kJ/mol):

CC(C)(C)COCc1ccccc1 + Br (hydrogen bromide) → CC(C)(C)COCBr + c1ccccc1 (benzene); broken C-C in CC(C)(C)COCc1ccccc1 415, Br-H in Br (hydrogen bromide) 365; formed C-Br in CC(C)(C)COCBr 291, C-H in c1ccccc1 (benzene) 471; ΔH 780 - 762 = 18 kJ/mol

O=C(C=CC1CO1)OCCc1ccccc1 + F (hydrogen fluoride) → FCc1ccccc1 (fluoromethylbenzene) + COC(=O)C=CC1CO1; broken C-C in O=C(C=CC1CO1)OCCc1ccccc1 324, F-H in F (hydrogen fluoride) 570; formed C-F in FCc1ccccc1 (fluoromethylbenzene) 414, C-H in COC(=O)C=CC1CO1 415; ΔH 894 - 829 = 65 kJ/mol